Geometry (computed, gas phase, Å, at the energy minimum):

27
C10H13NO3
C 0.439 -0.459 -2.793
C -0.233 -0.510 -4.141
O 0.878 0.112 2.464
H -1.961 0.590 4.991
H -1.390 -0.103 -1.747
C 0.278 -0.214 -0.389
O -1.298 0.418 -4.271
H -1.551 0.088 0.480
H 2.118 -0.368 0.705
H -1.822 1.474 2.669
C 1.656 -0.398 -0.266
C -1.075 0.422 4.382
C -0.321 -0.250 -1.648
O -0.150 1.430 4.724
H -0.687 -1.489 -4.297
H -2.255 -0.235 2.697
C 2.408 -0.606 -1.417
H 2.419 -0.782 -3.559
H -0.680 -0.569 4.622
N -0.575 0.008 0.709
C 1.815 -0.633 -2.673
H -0.935 1.298 -4.147
C -1.453 0.475 2.911
H 0.645 1.229 4.218
C -0.259 0.177 2.024
H 0.514 -0.366 -4.925
H 3.477 -0.739 -1.324

Structure: O=C(CCO)Nc1cccc(CO)c1

20
C6H13N
H 0.881 0.433 2.436
H -1.025 1.318 0.812
H -1.275 -1.718 0.611
C -1.029 -0.624 -1.209
H -1.422 0.306 -1.650
H 1.934 0.706 -1.686
H 2.527 0.121 0.502
C 1.079 0.572 -1.021
C 1.570 0.639 0.423
H 0.760 -1.037 1.498
H 0.641 -0.940 -2.301
N 0.423 -0.691 -1.348
H 0.398 1.412 -1.215
H -1.415 0.246 2.136
C -1.497 -0.717 0.235
C 0.610 0.042 1.454
C -0.875 0.302 1.190
H 1.760 1.689 0.662
H -2.584 -0.604 0.240
H -1.460 -1.455 -1.770

Structure: C1CCCNCC1

33
C12H19ClSi
C 3.155 2.866 -0.700
C 0.222 -2.954 -0.162
H -1.388 -0.155 2.007
H -2.036 -3.181 -2.520
H 1.771 3.841 -2.009
C 0.784 2.857 -0.364
C -0.995 -0.152 -0.116
H 0.289 -0.451 1.595
H -1.888 0.431 -0.371
H 1.055 -2.580 -0.760
Cl 4.538 3.344 -1.628
C -0.588 0.146 1.327
H -3.621 -2.011 0.482
H 2.353 1.136 2.082
C -2.706 -2.588 0.625
C -0.265 1.624 1.577
H 0.519 -2.908 0.887
H 0.074 -4.004 -0.418
H -2.934 -3.632 0.406
H -0.210 0.189 -0.799
H 4.327 1.824 0.760
H -1.055 -1.777 -2.937
C 3.332 2.107 0.449
C 0.928 2.092 0.792
H -0.206 3.153 -0.685
C 2.217 1.726 1.185
C 1.888 3.248 -1.114
H -1.135 2.229 1.313
Si -1.331 -1.961 -0.479
C -1.838 -2.138 -2.268
H -2.744 -1.569 -2.478
H -2.432 -2.525 1.679
H -0.079 1.776 2.642

Structure: C[Si](C)(C)CCCc1ccc(Cl)cc1